# Molecules in contact (computed, gas phase, best geometry found, against the relaxed molecules far apart, from a machine-learned potential, ±0.004 eV)

pair                                 binding energy (eV)
FC(F)/C=C/S with pyridine, c1ccncc1  0.248

21
FC(F)/C=C/S and c1ccncc1, binding energy 0.248 eV
F -0.2377 0.2573 4.5123
C -0.8543 0.1833 3.3045
F -1.9772 0.9575 3.3812
C 0.0244 0.6714 2.2076
C 1.2931 1.0303 2.4133
S 2.4191 1.6084 1.2139
H -1.1904 -0.8453 3.1710
H -0.4277 0.7132 1.2256
H 1.7174 0.9770 3.4068
H 1.5906 1.4951 0.1562
C -0.6427 -1.4940 -2.9822
C -1.0605 -0.1776 -3.1242
C -0.5314 0.7828 -2.2714
N 0.3610 0.5059 -1.3167
C 0.7564 -0.7642 -1.1909
C 0.2868 -1.7944 -1.9957
H -1.0340 -2.2689 -3.6256
H -1.7814 0.1041 -3.8771
H -0.8345 1.8183 -2.3526
H 1.4803 -0.9569 -0.4078
H 0.6427 -2.8035 -1.8485